Geometry (calculated, gas phase, Å, at the energy minimum)

18
C6H7N3O2
H 3.10 -2.36 1.02
C -3.03 1.91 -0.78
H -3.93 1.42 -0.44
N 0.25 -0.61 0.30
H 1.95 1.68 -1.05
H 0.13 -2.94 1.55
C 2.03 -2.21 1.02
C -0.75 1.47 -0.73
H 1.58 -4.01 2.01
C 1.56 -0.98 0.40
C 0.32 0.54 -0.32
N 2.42 -0.11 -0.13
H -3.04 2.04 -1.85
N 1.60 0.86 -0.58
H -2.91 2.87 -0.29
O -1.96 1.03 -0.40
C 1.20 -3.11 1.56
O -0.52 2.51 -1.30
SMILES: C=Cc1n[nH]c(C(=O)OC)n1

41
C17H18N4OS
C -0.39 -1.38 0.83
H -2.62 -1.34 3.41
H 4.56 2.14 -0.48
H 2.92 1.69 -1.19
H 1.33 -0.22 1.30
H -1.74 0.46 -0.61
N 1.16 3.04 2.28
H 0.81 1.79 -1.61
H 1.33 0.76 -4.41
C -1.15 1.03 -1.33
H 2.46 -1.37 -1.45
C -1.11 -2.25 -0.06
O 1.10 0.73 -3.48
H 1.66 -1.67 0.36
H -3.88 -4.12 -0.59
H 0.12 -2.44 -1.90
C -0.96 -1.08 2.04
C 3.49 2.07 -0.36
C -2.39 -2.77 0.34
H 3.56 2.85 1.58
C 0.97 -0.84 0.47
H -1.62 2.00 -1.47
C 0.29 1.21 -0.86
C 1.81 -0.56 -1.76
S -1.94 -3.70 -1.98
C -2.93 -2.43 1.62
N 1.01 -0.08 -0.77
N -0.17 2.90 2.34
C -2.22 -1.61 2.44
H -0.67 3.29 3.12
C 0.37 1.95 0.44
H -1.15 0.50 -2.28
N 1.97 -0.29 -3.01
C -0.75 -2.68 -1.32
H -1.74 2.08 1.17
C -2.94 -3.59 -0.63
H -3.89 -2.83 1.92
C -0.69 2.26 1.27
C 2.93 2.46 0.79
H -0.43 -0.42 2.72
C 1.51 2.46 1.13
SMILES: C=Cc1n[nH]cc1[C@H](C)N(/C=N\O)Cc1cccc2cscc12